# Computed conformers (gas phase, atoms numbered as in the SMILES, hydrogens last, from a machine-learned potential, ±0.004 eV)

## OCC[C@H]1C=C[C@H](CCO)C=C1

conformer: shape | ΔE (eV)
- 1: H13-O1-C2-C3 62°; O1-C2-C3-C4 -71°; C2-C3-C4-C5 -61°; C6-C7-C8-C9 62°; C7-C8-C9-O10 58° | 0.000
- 2: H13-O1-C2-C3 -63°; O1-C2-C3-C4 72°; C2-C3-C4-C5 -65°; C6-C7-C8-C9 64°; C7-C8-C9-O10 57° | 0.015
- 3: H13-O1-C2-C3 -177°; O1-C2-C3-C4 -174°; C2-C3-C4-C5 171°; C6-C7-C8-C9 -60°; C7-C8-C9-O10 -71° | 0.041
- 4: H13-O1-C2-C3 -61°; O1-C2-C3-C4 71°; C2-C3-C4-C5 -65°; C6-C7-C8-C9 66°; C7-C8-C9-O10 178° | 0.044
- 5: H13-O1-C2-C3 -61°; O1-C2-C3-C4 72°; C2-C3-C4-C5 -64°; C6-C7-C8-C9 68°; C7-C8-C9-O10 -69° | 0.045

## CS(=O)(=O)c1cc(/C=C\c2cc(NN)cnn2)ns1

- 1: C1-S2-C5-C6 81°; C6-C7-C8-C9 31°; C8-C9-C10-C11 38°; C11-C12-N13-N14 -19°; C12-N13-N14-H28 147°; hydrogen bond N14-H···O3 2.24 Å | 0.000
- 2: C1-S2-C5-C6 76°; C6-C7-C8-C9 31°; C8-C9-C10-C11 46°; C11-C12-N13-N14 -155°; C12-N13-N14-H28 -148° | 0.058
- 3: C1-S2-C5-C6 -79°; C6-C7-C8-C9 30°; C8-C9-C10-C11 -150°; C11-C12-N13-N14 17°; C12-N13-N14-H28 98° | 0.117
- 4: C1-S2-C5-C6 80°; C6-C7-C8-C9 -29°; C8-C9-C10-C11 145°; C11-C12-N13-N14 -18°; C12-N13-N14-H28 80° | 0.120

## CP(C)COCC#N

- 1: C1-P2-C4-O5 -49°; P2-C4-O5-C6 -177°; C4-O5-C6-C7 68° | 0.000
- 2: C1-P2-C4-O5 79°; P2-C4-O5-C6 74°; C4-O5-C6-C7 68° | 0.034
- 3: C1-P2-C4-O5 -51°; P2-C4-O5-C6 180°; C4-O5-C6-C7 180° | 0.053
- 4: C1-P2-C4-O5 73°; P2-C4-O5-C6 178°; C4-O5-C6-C7 65° | 0.054
- 5: C1-P2-C4-O5 102°; P2-C4-O5-C6 -61°; C4-O5-C6-C7 -62° | 0.089

## O[C@@H]1CCN(Cl)C1

conformer: shape; ΔE (eV)
- 1: H8-O1-C2-C3 64°; 0.000
- 2: H8-O1-C2-C3 61°; 0.031
- 3: H8-O1-C2-C3 -72°; 0.055
- 4: H8-O1-C2-C3 -73°; 0.061
- 5: H8-O1-C2-C3 178°; 0.065

## NC/C(Cc1ccco1)=N\O

conformer: shape | ΔE (eV)
- 1: H12-N1-C2-C3 57°; N1-C2-C3-C4 103°; C2-C3-C4-C5 -56°; C3-C4-C5-C6 112°; C3-N10-O11-H21 -179° | 0.000
- 2: H12-N1-C2-C3 58°; N1-C2-C3-C4 100°; C2-C3-C4-C5 -59°; C3-C4-C5-C6 -96°; C3-N10-O11-H21 -178° | 0.008
- 3: H12-N1-C2-C3 -78°; N1-C2-C3-C4 25°; C2-C3-C4-C5 73°; C3-C4-C5-C6 106°; C3-N10-O11-H21 177° | 0.029
- 4: H12-N1-C2-C3 -68°; N1-C2-C3-C4 -99°; C2-C3-C4-C5 -61°; C3-C4-C5-C6 115°; C3-N10-O11-H21 178° | 0.035

## C=Cc1cc(/C=C/c2nnno2)ccc1/N=N/c1cnoc1

- 1: C1-C2-C3-C4 -28°; C4-C5-C6-C7 3°; C6-C7-C8-N9 1°; C14-C15-N16-N17 0°; N16-N17-C18-C19 -2° | 0.000
- 2: C1-C2-C3-C4 -150°; C4-C5-C6-C7 178°; C6-C7-C8-N9 -179°; C14-C15-N16-N17 27°; N16-N17-C18-C19 1° | 0.039
- 3: C1-C2-C3-C4 -151°; C4-C5-C6-C7 6°; C6-C7-C8-N9 -180°; C14-C15-N16-N17 31°; N16-N17-C18-C19 2° | 0.045
- 4: C1-C2-C3-C4 28°; C4-C5-C6-C7 -2°; C6-C7-C8-N9 -180°; C14-C15-N16-N17 -15°; N16-N17-C18-C19 178° | 0.049
- 5: C1-C2-C3-C4 -150°; C4-C5-C6-C7 -177°; C6-C7-C8-N9 1°; C14-C15-N16-N17 29°; N16-N17-C18-C19 2° | 0.054